## Effects of one substituent (calculated, gas phase, 298.15 K, from a machine-learned potential, ±0.5 kcal/mol)

### Bond dissociation enthalpy

substituent: molecule | product | bond dissociation enthalpy (kcal/mol)
- chloro: CN(C)CC(=O)OCCl | CN(C)[CH]C(=O)OCCl + [H] | 78.8
- methylsulfonyl: CN(C)CC(=O)OCS(C)(=O)=O | CN(C)[CH]C(=O)OCS(C)(=O)=O + [H] | 79.0
- nitro: CN(C)CC(=O)OC[N+](=O)[O-] | CN(C)[CH]C(=O)OC[N+](=O)[O-] + [H] | 79.1
- bromo: CN(C)CC(=O)OCBr | CN(C)[CH]C(=O)OCBr + [H] | 79.5
- hydroxymethyl: CN(C)CC(=O)OCCO | CN(C)[CH]C(=O)OCCO + [H] | 79.5
- acetamido: CC(=O)NCOC(=O)CN(C)C | CC(=O)NCOC(=O)[CH]N(C)C + [H] | 79.6
- cyano: CN(C)CC(=O)OCC#N | CN(C)[CH]C(=O)OCC#N + [H] | 79.7
- hydroxy: CN(C)CC(=O)OCO | CN(C)[CH]C(=O)OCO + [H] | 79.8
- fluoro: CN(C)CC(=O)OCF | CN(C)[CH]C(=O)OCF + [H] | 79.8
- mercapto: CN(C)CC(=O)OCS | CN(C)[CH]C(=O)OCS + [H] | 80.0
- trifluoromethyl: CN(C)CC(=O)OCC(F)(F)F | CN(C)[CH]C(=O)OCC(F)(F)F + [H] | 80.0
- acetoxy: CC(=O)OCOC(=O)CN(C)C | CC(=O)OCOC(=O)[CH]N(C)C + [H] | 80.2
- methoxy: COCOC(=O)CN(C)C | COCOC(=O)[CH]N(C)C + [H] | 80.3
- formyl: CN(C)CC(=O)OCC=O | CN(C)[CH]C(=O)OCC=O + [H] | 80.3
- acetyl: CC(=O)COC(=O)CN(C)C | CC(=O)COC(=O)[CH]N(C)C + [H] | 80.7
- ethynyl: C#CCOC(=O)CN(C)C | C#CCOC(=O)[CH]N(C)C + [H] | 80.8
- benzyl: CN(C)CC(=O)OCCc1ccccc1 | CN(C)[CH]C(=O)OCCc1ccccc1 + [H] | 80.9
- dimethylphosphino: CN(C)CC(=O)OCP(C)C | CN(C)[CH]C(=O)OCP(C)C + [H] | 81.0
- carboxy: CN(C)CC(=O)OCC(=O)O | CN(C)[CH]C(=O)OCC(=O)O + [H] | 81.1
- methoxycarbonyl: COC(=O)COC(=O)CN(C)C | COC(=O)COC(=O)[CH]N(C)C + [H] | 81.1
- vinyl: C=CCOC(=O)CN(C)C | C=CCOC(=O)[CH]N(C)C + [H] | 81.2
- aminomethyl: CN(C)CC(=O)OCCN | CN(C)[CH]C(=O)OCCN + [H] | 81.2
- isopropyl: CC(C)COC(=O)CN(C)C | CC(C)COC(=O)[CH]N(C)C + [H] | 81.2
- phenyl: CN(C)CC(=O)OCc1ccccc1 | CN(C)[CH]C(=O)OCc1ccccc1 + [H] | 81.3
- H: COC(=O)CN(C)C | COC(=O)[CH]N(C)C + [H] | 81.3
- tert-butyl: CN(C)CC(=O)OCC(C)(C)C | CN(C)[CH]C(=O)OCC(C)(C)C + [H] | 81.3
- ethyl: CCCOC(=O)CN(C)C | CCCOC(=O)[CH]N(C)C + [H] | 81.4
- methyl: CCOC(=O)CN(C)C | CCOC(=O)[CH]N(C)C + [H] | 81.4
- amino: CN(C)CC(=O)OCN | CN(C)[CH]C(=O)OCN + [H] | 81.4
- methoxymethyl: COCCOC(=O)CN(C)C | COCCOC(=O)[CH]N(C)C + [H] | 81.5
- methylthio: CSCOC(=O)CN(C)C | CSCOC(=O)[CH]N(C)C + [H] | 81.5
- carbamoyl: CN(C)CC(=O)OCC(N)=O | CN(C)[CH]C(=O)OCC(N)=O + [H] | 81.6
- cyclopropyl: CN(C)CC(=O)OCC1CC1 | CN(C)[CH]C(=O)OCC1CC1 + [H] | 81.6
- 2-thienyl: CN(C)CC(=O)OCc1cccs1 | CN(C)[CH]C(=O)OCc1cccs1 + [H] | 81.8
- dimethylamino: CN(C)COC(=O)CN(C)C | CN(C)[CH]C(=O)OCN(C)C + [H] | 81.8

### Deprotonation enthalpy

substituent: molecule | product | deprotonation enthalpy (kcal/mol)
- carboxy: C=CCNC(=O)OCC(=O)O | C=CC[N-]C(=O)OCC(=O)O | 340.3
- methylsulfonyl: C=CCNC(=O)OCS(C)(=O)=O | C=CC[N-]C(=O)OCS(C)(=O)=O | 342.3
- bromo: C=CCNC(=O)OCBr | C=CC[N-]C(=O)OCBr | 345.7
- nitro: C=CCNC(=O)OC[N+](=O)[O-] | C=CC[N-]C(=O)OC[N+](=O)[O-] | 345.9
- cyano: C=CCNC(=O)OCC#N | C=CC[N-]C(=O)OCC#N | 347.3
- carbamoyl: C=CCNC(=O)OCC(N)=O | C=CC[N-]C(=O)OCC(N)=O | 347.3
- chloro: C=CCNC(=O)OCCl | C=CC[N-]C(=O)OCCl | 348.0
- formyl: C=CCNC(=O)OCC=O | C=CC[N-]C(=O)OCC=O | 348.9
- acetamido: C=CCNC(=O)OCNC(C)=O | C=CC[N-]C(=O)OCNC(C)=O | 349.6
- trifluoromethyl: C=CCNC(=O)OCC(F)(F)F | C=CC[N-]C(=O)OCC(F)(F)F | 349.9
- acetyl: C=CCNC(=O)OCC(C)=O | C=CC[N-]C(=O)OCC(C)=O | 350.2
- hydroxymethyl: C=CCNC(=O)OCCO | C=CC[N-]C(=O)OCCO | 350.3
- fluoro: C=CCNC(=O)OCF | C=CC[N-]C(=O)OCF | 350.9
- acetoxy: C=CCNC(=O)OCOC(C)=O | C=CC[N-]C(=O)OCOC(C)=O | 351.1
- hydroxy: C=CCNC(=O)OCO | C=CC[N-]C(=O)OCO | 351.2
- mercapto: C=CCNC(=O)OCS | C=CC[N-]C(=O)OCS | 352.5
- methylthio: C=CCNC(=O)OCSC | C=CC[N-]C(=O)OCSC | 352.7
- methoxycarbonyl: C=CCNC(=O)OCC(=O)OC | C=CC[N-]C(=O)OCC(=O)OC | 353.4
- benzyl: C=CCNC(=O)OCCc1ccccc1 | C=CC[N-]C(=O)OCCc1ccccc1 | 354.5
- ethynyl: C#CCOC(=O)NCC=C | C#CCOC(=O)[N-]CC=C | 354.6
- aminomethyl: C=CCNC(=O)OCCN | C=CC[N-]C(=O)OCCN | 354.7
- methoxy: C=CCNC(=O)OCOC | C=CC[N-]C(=O)OCOC | 354.8
- phenyl: C=CCNC(=O)OCc1ccccc1 | C=CC[N-]C(=O)OCc1ccccc1 | 356.0
- vinyl: C=CCNC(=O)OCC=C | C=CC[N-]C(=O)OCC=C | 356.2
- tert-butyl: C=CCNC(=O)OCC(C)(C)C | C=CC[N-]C(=O)OCC(C)(C)C | 356.6
- dimethylamino: C=CCNC(=O)OCN(C)C | C=CC[N-]C(=O)OCN(C)C | 357.2
- amino: C=CCNC(=O)OCN | C=CC[N-]C(=O)OCN | 357.5
- ethyl: C=CCNC(=O)OCCC | C=CC[N-]C(=O)OCCC | 357.7
- H: C=CCNC(=O)OC | C=CC[N-]C(=O)OC | 357.8
- cyclopropyl: C=CCNC(=O)OCC1CC1 | C=CC[N-]C(=O)OCC1CC1 | 357.8
- isopropyl: C=CCNC(=O)OCC(C)C | C=CC[N-]C(=O)OCC(C)C | 357.8
- methyl: C=CCNC(=O)OCC | C=CC[N-]C(=O)OCC | 358.5

### Proton affinity

substituent: molecule | product | proton affinity (kcal/mol)
- nitro: O=C(NCC1CC1)c1cccc([N+](=O)[O-])c1 | O=[N+]([O-])c1cccc(C(=[OH+])NCC2CC2)c1 | 212.1
- cyano: N#Cc1cccc(C(=O)NCC2CC2)c1 | N#Cc1cccc(C(=[OH+])NCC2CC2)c1 | 212.2
- trifluoromethyl: O=C(NCC1CC1)c1cccc(C(F)(F)F)c1 | [OH+]=C(NCC1CC1)c1cccc(C(F)(F)F)c1 | 214.9
- methylsulfonyl: CS(=O)(=O)c1cccc(C(=O)NCC2CC2)c1 | CS(=O)(=O)c1cccc(C(=[OH+])NCC2CC2)c1 | 215.1
- formyl: O=Cc1cccc(C(=O)NCC2CC2)c1 | O=Cc1cccc(C(=[OH+])NCC2CC2)c1 | 217.0
- chloro: O=C(NCC1CC1)c1cccc(Cl)c1 | [OH+]=C(NCC1CC1)c1cccc(Cl)c1 | 217.3
- fluoro: O=C(NCC1CC1)c1cccc(F)c1 | [OH+]=C(NCC1CC1)c1cccc(F)c1 | 217.4
- bromo: O=C(NCC1CC1)c1cccc(Br)c1 | [OH+]=C(NCC1CC1)c1cccc(Br)c1 | 217.4
- carboxy: O=C(O)c1cccc(C(=O)NCC2CC2)c1 | O=C(O)c1cccc(C(=[OH+])NCC2CC2)c1 | 217.8
- acetyl: CC(=O)c1cccc(C(=O)NCC2CC2)c1 | CC(=O)c1cccc(C(=[OH+])NCC2CC2)c1 | 219.1
- ethynyl: C#Cc1cccc(C(=O)NCC2CC2)c1 | C#Cc1cccc(C(=[OH+])NCC2CC2)c1 | 219.4
- carbamoyl: NC(=O)c1cccc(C(=O)NCC2CC2)c1 | NC(=O)c1cccc(C(=[OH+])NCC2CC2)c1 | 219.7
- methoxycarbonyl: COC(=O)c1cccc(C(=O)NCC2CC2)c1 | COC(=O)c1cccc(C(=[OH+])NCC2CC2)c1 | 219.7
- mercapto: O=C(NCC1CC1)c1cccc(S)c1 | [OH+]=C(NCC1CC1)c1cccc(S)c1 | 219.9
- H: O=C(NCC1CC1)c1ccccc1 | [OH+]=C(NCC1CC1)c1ccccc1 | 220.8
- hydroxy: O=C(NCC1CC1)c1cccc(O)c1 | Oc1cccc(C(=[OH+])NCC2CC2)c1 | 220.9
- acetoxy: CC(=O)Oc1cccc(C(=O)NCC2CC2)c1 | CC(=O)Oc1cccc(C(=[OH+])NCC2CC2)c1 | 221.5
- vinyl: C=Cc1cccc(C(=O)NCC2CC2)c1 | C=Cc1cccc(C(=[OH+])NCC2CC2)c1 | 221.5
- methylthio: CSc1cccc(C(=O)NCC2CC2)c1 | CSc1cccc(C(=[OH+])NCC2CC2)c1 | 221.7
- cyclopropyl: O=C(NCC1CC1)c1cccc(C2CC2)c1 | [OH+]=C(NCC1CC1)c1cccc(C2CC2)c1 | 222.2
- methyl: Cc1cccc(C(=O)NCC2CC2)c1 | Cc1cccc(C(=[OH+])NCC2CC2)c1 | 222.4
- methoxy: COc1cccc(C(=O)NCC2CC2)c1 | COc1cccc(C(=[OH+])NCC2CC2)c1 | 222.5
- ethyl: CCc1cccc(C(=O)NCC2CC2)c1 | CCc1cccc(C(=[OH+])NCC2CC2)c1 | 222.7
- isopropyl: CC(C)c1cccc(C(=O)NCC2CC2)c1 | CC(C)c1cccc(C(=[OH+])NCC2CC2)c1 | 223.1
- tert-butyl: CC(C)(C)c1cccc(C(=O)NCC2CC2)c1 | CC(C)(C)c1cccc(C(=[OH+])NCC2CC2)c1 | 223.2
- amino: Nc1cccc(C(=O)NCC2CC2)c1 | Nc1cccc(C(=[OH+])NCC2CC2)c1 | 223.7
- hydroxymethyl: O=C(NCC1CC1)c1cccc(CO)c1 | OCc1cccc(C(=[OH+])NCC2CC2)c1 | 223.8
- acetamido: CC(=O)Nc1cccc(C(=O)NCC2CC2)c1 | CC(=O)Nc1cccc(C(=[OH+])NCC2CC2)c1 | 224.6
- aminomethyl: NCc1cccc(C(=O)NCC2CC2)c1 | NCc1cccc(C(=[OH+])NCC2CC2)c1 | 224.7
- dimethylamino: CN(C)c1cccc(C(=O)NCC2CC2)c1 | CN(C)c1cccc(C(=[OH+])NCC2CC2)c1 | 225.9